## Geometry, computed (isolated molecules, Å, at the energy minimum)

22
C9H5F2N3O3
O 0.91 1.89 2.25
H 0.53 1.76 3.16
H 1.75 0.87 -3.47
N -1.11 -0.95 1.19
H -1.29 -1.78 -0.67
H 0.20 -2.17 -2.70
C -0.96 0.03 3.38
C 0.36 0.96 1.49
C 0.12 -0.11 -0.68
C 0.71 0.89 0.11
F 0.45 -0.95 -4.23
N 1.60 1.80 -0.37
C 0.50 -0.12 -2.04
F -1.39 -1.05 -3.06
O -0.53 0.84 4.18
N 1.94 1.76 -1.62
C -0.04 -1.15 -2.99
C -0.80 -1.01 -0.08
C -0.54 0.02 1.96
C 1.41 0.82 -2.45
H -2.01 -1.42 2.92
O -1.83 -0.91 3.73
SMILES: O=C(O)c1ncc2c(C(F)F)cnnc2c1O

46
C16H24F2N2O2
C 0.89 0.65 2.32
N -1.37 1.43 1.67
H 2.56 -2.03 0.84
H 0.89 -0.21 -2.58
C -2.48 0.31 -3.06
H 1.07 -1.46 -1.05
H -3.44 -0.01 -2.66
O 2.89 0.14 -1.05
H -1.08 2.27 1.19
C 2.95 -0.56 3.17
H -2.45 1.40 -3.04
O 4.10 0.07 0.74
C -1.29 0.30 -0.86
C 1.76 -0.62 2.23
H -0.62 -2.33 -1.86
C -1.30 -0.28 -2.29
H -3.43 -0.08 -0.60
C 0.78 -1.17 -0.04
C -0.03 0.15 -3.04
C 1.60 1.86 1.89
H -3.24 0.53 1.94
H -2.37 -2.11 -1.82
N 3.09 -0.20 0.11
H 2.70 3.71 1.19
H 0.58 0.78 3.35
H -2.45 -0.01 -4.10
C -0.37 0.40 1.48
H -2.39 -1.07 0.40
H 1.15 -1.43 2.64
H -3.21 1.83 0.77
H -0.06 -0.21 -4.07
C 2.05 -1.07 0.80
H 0.68 0.93 -0.31
H 0.03 1.24 -3.07
C 2.18 2.84 1.52
C -2.66 0.96 1.13
H 3.64 0.26 3.00
H -1.51 -2.14 -3.36
C -2.51 -0.07 -0.01
H -0.81 -0.52 1.89
C -0.01 0.14 0.00
H -1.37 1.39 -1.02
F 2.47 -0.47 4.44
C -1.45 -1.81 -2.32
F 3.64 -1.73 3.10
H 0.19 -1.99 0.38
SMILES: C#C[C@H]1[C@H]2NCC[C@H](C(C)(C)C)[C@@H]2C[C@@H]([N+](=O)[O-])[C@H]1C(F)F

28
C13H12O3
H -2.50 -1.89 1.86
O 0.53 3.89 0.90
C 1.71 0.41 0.55
H -2.15 -1.53 0.15
C 0.94 -1.89 -0.14
H 1.24 -2.24 0.84
C 0.69 -0.09 -1.71
C -0.44 1.91 0.81
C 0.38 -2.77 -1.06
H 2.51 3.31 0.70
C -2.44 -1.10 1.11
H 1.74 -0.09 1.52
C -1.40 -0.11 1.51
C -0.66 3.24 0.93
H -1.55 3.83 1.03
H 0.26 -3.82 -0.80
H 2.75 0.63 0.26
H -3.40 -0.61 0.99
C -0.02 -2.32 -2.31
O -0.62 -0.21 2.42
C 1.10 -0.54 -0.46
H 0.80 0.96 -1.96
C 1.50 2.95 0.74
C 0.13 -0.97 -2.63
O -1.44 0.97 0.68
C 0.97 1.70 0.68
H -0.19 -0.61 -3.60
H -0.46 -3.00 -3.02
SMILES: CC(=O)Oc1cocc1Cc1ccccc1